## Enthalpies of homolysis, computed (gas phase, 298.15 K, some bonds left out, machine-learned potential, ±1.9 kJ/mol)

### NC1CCCC(C=O)N1

bond	radicals formed	enthalpy of homolysis (kJ/mol)
C-C	NC1CCC[CH]N1 + [CH]=O	317
C-N	[NH2] + O=CC1CCC[CH]N1	351
C-H	NC1CCCC([C]=O)N1 + [H]	368
C-H	N[C]1CCCC(C=O)N1 + [H]	379
N-H	NC1CCCC(C=O)[N]1 + [H]	397
C-H	NC1C[CH]CC(C=O)N1 + [H]	414
C-H	NC1[CH]CCC(C=O)N1 + [H]	424
N-H	[NH]C1CCCC(C=O)N1 + [H]	428

### NC1CCCC(F)N1

bond	radicals formed	enthalpy of homolysis (kJ/mol)
C-N	[NH2] + FC1CCC[CH]N1	337
C-H	N[C]1CCCC(F)N1 + [H]	380
C-H	NC1CCC[C](F)N1 + [H]	391
N-H	NC1CCCC(F)[N]1 + [H]	397
C-H	NC1C[CH]CC(F)N1 + [H]	399
C-H	NC1CC[CH]C(F)N1 + [H]	404
N-H	[NH]C1CCCC(F)N1 + [H]	408
C-H	NC1[CH]CCC(F)N1 + [H]	424
C-F	NC1CCC[CH]N1 + [F]	462

### NC1CCCC(N)N1

bond	radicals formed	enthalpy of homolysis (kJ/mol)
C-N	[NH2] + NC1CCC[CH]N1	347
C-H	N[C]1CCCC(N)N1 + [H]	380
N-H	NC1CCCC(N)[N]1 + [H]	396
C-H	NC1C[CH]CC(N)N1 + [H]	413
C-H	NC1[CH]CCC(N)N1 + [H]	422
N-H	[NH]C1CCCC(N)N1 + [H]	426

### NC1CCCCN1

bond	radicals formed	enthalpy of homolysis (kJ/mol)
C-N	[NH2] + [CH]1CCCCN1	348
C-H	N[C]1CCCCN1 + [H]	380
C-H	NC1CCC[CH]N1 + [H]	384
N-H	NC1CCCC[N]1 + [H]	397
C-H	NC1C[CH]CCN1 + [H]	414
C-H	NC1CC[CH]CN1 + [H]	419
C-H	NC1[CH]CCCN1 + [H]	422
N-H	[NH]C1CCCCN1 + [H]	425

### NCC1CCCC(N)N1

bond	radicals formed	enthalpy of homolysis (kJ/mol)
C-C	[CH2]N + NC1CCC[CH]N1	324
C-N	NCC1CCC[CH]N1 + [NH2]	347
C-N	[NH2] + [CH2]C1CCCC(N)N1	366
C-H	NC[C]1CCCC(N)N1 + [H]	378
C-H	NCC1CCC[C](N)N1 + [H]	380
C-H	N[CH]C1CCCC(N)N1 + [H]	387
N-H	NCC1CCCC(N)[N]1 + [H]	404
C-H	NCC1C[CH]CC(N)N1 + [H]	413
C-H	NCC1[CH]CCC(N)N1 + [H]	422
N-H	[NH]CC1CCCC(N)N1 + [H]	422
C-H	NCC1CC[CH]C(N)N1 + [H]	425
N-H	[NH]C1CCCC(CN)N1 + [H]	425

### NCC1CCCCN1

bond	radicals formed	enthalpy of homolysis (kJ/mol)
C-C	[CH2]N + [CH]1CCCCN1	319
C-N	[NH2] + [CH2]C1CCCCN1	361
C-H	NCC1CCC[CH]N1 + [H]	379
C-H	N[CH]C1CCCCN1 + [H]	381
C-H	NC[C]1CCCCN1 + [H]	383
N-H	NCC1CCCC[N]1 + [H]	395
N-H	[NH]CC1CCCCN1 + [H]	412
C-H	NCC1C[CH]CCN1 + [H]	414
C-H	NCC1CC[CH]CN1 + [H]	417
C-H	NCC1[CH]CCCN1 + [H]	419

### O=[N+]([O-])C1CCCCN1

bond	radicals formed	enthalpy of homolysis (kJ/mol)
C-N	O=[N+][O-] + [CH]1CCCCN1	250
C-H	O=[N+]([O-])C1CCC[CH]N1 + [H]	393
C-H	O=[N+]([O-])C1C[CH]CCN1 + [H]	417
C-H	O=[N+]([O-])C1[CH]CCCN1 + [H]	418
N-H	O=[N+]([O-])C1CCCC[N]1 + [H]	418
C-H	O=[N+]([O-])C1CC[CH]CN1 + [H]	421

### OC1CCCC(Cl)N1

bond	radicals formed	enthalpy of homolysis (kJ/mol)
C-Cl	OC1CCC[CH]N1 + [Cl]	349
C-H	O[C]1CCCC(Cl)N1 + [H]	395
C-O	[OH] + ClC1CCC[CH]N1	397
C-H	OC1CCC[C](Cl)N1 + [H]	399
C-H	OC1C[CH]CC(Cl)N1 + [H]	417
C-H	OC1[CH]CCC(Cl)N1 + [H]	419
N-H	OC1CCCC(Cl)[N]1 + [H]	422
O-H	[O]C1CCCC(Cl)N1 + [H]	445